## Conformers (calculated, gas phase, atoms numbered as in the SMILES, hydrogens last, machine-learned potential, ±0.4 kJ/mol)

### CC(C)[C@](O)(c1ncns1)[C@@]12CCC[C@H]1C[C@@H](P(C)C)C2

| conformer | shape | energy above the lowest (kJ/mol) |
| --- | --- | --- |
| 1 | C1-C2-C4-O5 45°; C2-C4-O5-H29 79°; C2-C4-C6-N7 -49°; C2-C4-C11-C12 53°; C16-C17-P18-C19 -161° | 0.0 |
| 2 | C1-C2-C4-O5 51°; C2-C4-O5-H29 -139°; C2-C4-C6-N7 139°; C2-C4-C11-C12 46°; C16-C17-P18-C19 -170°; hydrogen bond O5-H···N7 2.11 Å | 13.0 |
| 3 | C1-C2-C4-O5 51°; C2-C4-O5-H29 -42°; C2-C4-C6-N7 -45°; C2-C4-C11-C12 51°; C16-C17-P18-C19 -177° | 17.1 |
| 4 | C1-C2-C4-O5 -169°; C2-C4-O5-H29 -123°; C2-C4-C6-N7 120°; C2-C4-C11-C12 94°; C16-C17-P18-C19 -161°; hydrogen bond O5-H···N7 1.94 Å | 17.3 |
| 5 | C1-C2-C4-O5 88°; C2-C4-O5-H29 173°; C2-C4-C6-N7 -74°; C2-C4-C11-C12 -171°; C16-C17-P18-C19 -68° | 21.6 |

### CN(CS(C)(=O)=O)c1ncc(S)[nH]1

| conformer | shape | energy above the lowest (kJ/mol) |
| --- | --- | --- |
| 1 | C1-N2-C3-S4 -126°; N2-C3-S4-C5 54°; C1-N2-C8-N9 -1°; C10-C11-S12-H23 -101°; hydrogen bond N13-H···O7 1.97 Å | 0.0 |
| 2 | C1-N2-C3-S4 71°; N2-C3-S4-C5 70°; C1-N2-C8-N9 -172°; C10-C11-S12-H23 -99° | 1.2 |
| 3 | C1-N2-C3-S4 -86°; N2-C3-S4-C5 -65°; C1-N2-C8-N9 -179°; C10-C11-S12-H23 99° | 2.6 |
| 4 | C1-N2-C3-S4 -126°; N2-C3-S4-C5 55°; C1-N2-C8-N9 -1°; C10-C11-S12-H23 3°; hydrogen bond N13-H···O7 1.96 Å | 13.5 |

### CN(C/C=N/O)[C@H]1CS1

| conformer | shape | energy above the lowest (kJ/mol) |
| --- | --- | --- |
| 1 | C1-N2-C3-C4 71°; N2-C3-C4-N5 -120°; C4-N5-O6-H16 -180°; C1-N2-C7-C8 -26° | 0.0 |
| 2 | C1-N2-C3-C4 164°; N2-C3-C4-N5 124°; C4-N5-O6-H16 179°; C1-N2-C7-C8 -31° | 1.8 |
| 3 | C1-N2-C3-C4 -71°; N2-C3-C4-N5 121°; C4-N5-O6-H16 -180°; C1-N2-C7-C8 -163° | 1.9 |
| 4 | C1-N2-C3-C4 -59°; N2-C3-C4-N5 118°; C4-N5-O6-H16 -180°; C1-N2-C7-C8 -30° | 3.0 |
| 5 | C1-N2-C3-C4 73°; N2-C3-C4-N5 129°; C4-N5-O6-H16 177°; C1-N2-C7-C8 -150° | 5.8 |

19
CN(C/C=N/O)[C@H]1CS1 conformer 1, 0.0 kJ/mol
C -1.09 -0.38 0.75
N 0.24 -0.47 0.18
C 0.55 0.69 -0.67
C 0.74 1.91 0.16
N -0.02 2.91 -0.04
O 0.31 3.97 0.82
C 0.55 -1.67 -0.48
C -0.08 -2.96 -0.15
S -0.57 -2.39 -1.82
H -1.87 -0.57 0.00
H -1.23 0.63 1.15
H -1.20 -1.08 1.57
H 1.48 0.47 -1.19
H -0.23 0.86 -1.42
H 1.51 1.94 0.92
H -0.33 4.64 0.57
H 1.58 -1.71 -0.80
H 0.55 -3.83 -0.13
H -0.89 -2.96 0.57

19
CN(C/C=N/O)[C@H]1CS1 conformer 2, 1.8 kJ/mol
C -0.51 -1.90 0.85
N -0.50 -0.59 0.22
C 0.25 -0.62 -1.04
C -0.04 0.59 -1.87
N 0.92 1.32 -2.26
O 0.45 2.38 -3.05
C -0.09 0.49 1.03
C -0.31 0.55 2.48
S 1.46 0.40 2.08
H 0.48 -2.20 1.20
H -0.88 -2.62 0.13
H -1.20 -1.90 1.70
H 1.33 -0.69 -0.86
H -0.07 -1.51 -1.58
H -1.07 0.82 -2.14
H 1.26 2.85 -3.26
H -0.12 1.43 0.50
H -0.61 1.50 2.90
H -0.74 -0.31 2.97

19
CN(C/C=N/O)[C@H]1CS1 conformer 3, 1.9 kJ/mol
C -1.00 -0.38 1.36
N -0.35 0.49 0.39
C 0.43 -0.29 -0.57
C 1.65 -0.84 0.10
N 1.82 -2.10 0.12
O 3.02 -2.43 0.76
C -1.27 1.41 -0.16
C -1.05 2.18 -1.39
S -2.37 0.95 -1.61
H -0.26 -0.99 1.86
H -1.73 -1.04 0.87
H -1.52 0.23 2.10
H 0.76 0.37 -1.37
H -0.15 -1.10 -1.01
H 2.37 -0.17 0.56
H 3.03 -3.39 0.71
H -1.84 1.90 0.61
H -1.38 3.21 -1.38
H -0.16 2.00 -1.97

19
CN(C/C=N/O)[C@H]1CS1 conformer 4, 3.0 kJ/mol
C -0.86 0.05 -1.31
N -0.36 0.89 -0.23
C 1.09 0.85 -0.11
C 1.65 -0.51 0.15
N 2.45 -1.01 -0.72
O 2.88 -2.28 -0.33
C -1.03 0.82 0.99
C -2.46 0.51 1.11
S -1.46 -0.83 1.84
H -0.89 -1.01 -1.03
H -0.21 0.17 -2.17
H -1.86 0.37 -1.60
H 1.53 1.24 -1.03
H 1.37 1.52 0.71
H 1.38 -1.08 1.03
H 3.46 -2.53 -1.06
H -0.63 1.51 1.72
H -3.04 1.09 1.82
H -3.00 0.24 0.22